# Enthalpies of homolysis, calculated (gas phase, 298.15 K, ±2 kJ/mol)

## CC(C)N(C(=O)c1ncc[nH]1)c1ccncn1

| bond | radicals formed | enthalpy of homolysis (kJ/mol) |
| --- | --- | --- |
| C-C | methyl radical, [CH3] + C[CH]N(C(=O)c1ncc[nH]1)c1ccncn1 | 351.1 |
| C-N | isopropyl radical, C[CH]C + O=C([N]c1ccncn1)c1ncc[nH]1 | 360.7 |
| C-N | CC(C)[N]c1ccncn1 + O=[C]c1ncc[nH]1 | 356.1 |
| C-C | CC(C)N([C]=O)c1ccncn1 + [c]1ncc[nH]1 | 428.0 |
| C-N | CC(C)[N]C(=O)c1ncc[nH]1 + [c]1ccncn1 | 420.4 |
| C-H | [CH2]C(C)N(C(=O)c1ncc[nH]1)c1ccncn1 + hydrogen atom, [H] | 427.5 |
| C-H | C[C](C)N(C(=O)c1ncc[nH]1)c1ccncn1 + hydrogen atom, [H] | 388.3 |
| C-H | CC(C)N(C(=O)c1n[c]c[nH]1)c1ccncn1 + hydrogen atom, [H] | 492.4 |
| C-H | CC(C)N(C(=O)c1nc[c][nH]1)c1ccncn1 + hydrogen atom, [H] | 504.8 |
| N-H | CC(C)N(C(=O)C1=NC=C[N]1)c1ccncn1 + hydrogen atom, [H] | 421.9 |
| C-H | CC(C)N(C(=O)c1ncc[nH]1)c1[c]cncn1 + hydrogen atom, [H] | 472.6 |
| C-H | CC(C)N(C(=O)c1ncc[nH]1)c1c[c]ncn1 + hydrogen atom, [H] | 448.7 |
| C-H | CC(C)N(C(=O)c1ncc[nH]1)c1ccn[c]n1 + hydrogen atom, [H] | 454.5 |

## CC(C)N(C)c1ccccc1

| bond | radicals formed | enthalpy of homolysis (kJ/mol) |
| --- | --- | --- |
| C-C | methyl radical, [CH3] + C[CH]N(C)c1ccccc1 | 335.0 |
| C-N | isopropyl radical, C[CH]C + C[N]c1ccccc1 | 286.5 |
| C-N | CC(C)[N]c1ccccc1 + methyl radical, [CH3] | 283.6 |
| C-N | C[N]C(C)C + phenyl radical, [c]1ccccc1 | 388.9 |
| C-H | [CH2]C(C)N(C)c1ccccc1 + hydrogen atom, [H] | 423.3 |
| C-H | C[C](C)N(C)c1ccccc1 + hydrogen atom, [H] | 382.9 |
| C-H | [CH2]N(c1ccccc1)C(C)C + hydrogen atom, [H] | 376.4 |
| C-H | CC(C)N(C)c1[c]cccc1 + hydrogen atom, [H] | 460.9 |
| C-H | CC(C)N(C)c1c[c]ccc1 + hydrogen atom, [H] | 468.4 |
| C-H | CC(C)N(C)c1cc[c]cc1 + hydrogen atom, [H] | 474.9 |

## CC(C)N(C)c1ccn(C#Cc2cccc(OC(F)(F)F)c2)n1

| bond | radicals formed | enthalpy of homolysis (kJ/mol) |
| --- | --- | --- |
| C-C | methyl radical, [CH3] + C[CH]N(C)c1ccn(C#Cc2cccc(OC(F)(F)F)c2)n1 | 346.8 |
| C-N | isopropyl radical, C[CH]C + C[N]c1ccn(C#Cc2cccc(OC(F)(F)F)c2)n1 | 300.3 |
| C-N | CC(C)[N]c1ccn(C#Cc2cccc(OC(F)(F)F)c2)n1 + methyl radical, [CH3] | 294.9 |
| C-N | C[N]C(C)C + FC(F)(F)Oc1cccc(C#Cn2cc[c]n2)c1 | 429.1 |
| C-N | CC(C)N(C)C1=N[N]C=C1 + [C]#Cc1cccc(OC(F)(F)F)c1 | 426.6 |
| C-C | [C]#Cn1ccc(N(C)C(C)C)n1 + FC(F)(F)Oc1c[c]ccc1 | 529.7 |
| C-O | CC(C)N(C)c1ccn(C#Cc2c[c]ccc2)n1 + [O]C(F)(F)F | 461.2 |
| C-O | CC(C)N(C)c1ccn(C#Cc2cccc([O])c2)n1 + F[C](F)F | 342.6 |
| C-F | CC(C)N(C)c1ccn(C#Cc2cccc(O[C](F)F)c2)n1 + fluorine atom, [F] | 531.8 |
| C-H | [CH2]C(C)N(C)c1ccn(C#Cc2cccc(OC(F)(F)F)c2)n1 + hydrogen atom, [H] | 424.0 |
| C-H | C[C](C)N(C)c1ccn(C#Cc2cccc(OC(F)(F)F)c2)n1 + hydrogen atom, [H] | 390.6 |
| C-H | [CH2]N(c1ccn(C#Cc2cccc(OC(F)(F)F)c2)n1)C(C)C + hydrogen atom, [H] | 384.0 |
| C-H | CC(C)N(C)c1[c]cn(C#Cc2cccc(OC(F)(F)F)c2)n1 + hydrogen atom, [H] | 500.2 |
| C-H | CC(C)N(C)c1c[c]n(C#Cc2cccc(OC(F)(F)F)c2)n1 + hydrogen atom, [H] | 502.0 |
| C-H | CC(C)N(C)c1ccn(C#Cc2[c]ccc(OC(F)(F)F)c2)n1 + hydrogen atom, [H] | 478.7 |
| C-H | CC(C)N(C)c1ccn(C#Cc2c[c]cc(OC(F)(F)F)c2)n1 + hydrogen atom, [H] | 473.7 |
| C-H | CC(C)N(C)c1ccn(C#Cc2cc[c]c(OC(F)(F)F)c2)n1 + hydrogen atom, [H] | 480.6 |
| C-H | CC(C)N(C)c1ccn(C#Cc2[c]c(OC(F)(F)F)ccc2)n1 + hydrogen atom, [H] | 482.8 |

## CC(C)N(O)c1cc(Br)c[nH]1

| bond | radicals formed | enthalpy of homolysis (kJ/mol) |
| --- | --- | --- |
| C-C | methyl radical, [CH3] + C[CH]N(O)c1cc(Br)c[nH]1 | 354.3 |
| C-N | isopropyl radical, C[CH]C + O[N]c1cc(Br)c[nH]1 | 231.3 |
| N-O | CC(C)[N]c1cc(Br)c[nH]1 + hydroxyl radical, [OH] | 172.7 |
| C-N | CC(C)[N]O + Brc1c[c][nH]c1 | 367.3 |
| C-Br | CC(C)N(O)c1c[c]c[nH]1 + bromine atom, [Br] | 364.5 |
| C-H | [CH2]C(C)N(O)c1cc(Br)c[nH]1 + hydrogen atom, [H] | 428.7 |
| C-H | C[C](C)N(O)c1cc(Br)c[nH]1 + hydrogen atom, [H] | 400.6 |
| O-H | CC(C)N([O])c1cc(Br)c[nH]1 + hydrogen atom, [H] | 280.2 |
| C-H | CC(C)N(O)c1[c]c(Br)c[nH]1 + hydrogen atom, [H] | 506.1 |
| C-H | CC(C)N(O)c1cc(Br)[c][nH]1 + hydrogen atom, [H] | 498.8 |
| N-H | CC(C)N(O)C1=CC(Br)=C[N]1 + hydrogen atom, [H] | 337.2 |

## CC(C)N1CC2CCCSC2CC1B(O)O

| bond | radicals formed | enthalpy of homolysis (kJ/mol) |
| --- | --- | --- |
| C-C | methyl radical, [CH3] + C[CH]N1CC2CCCSC2CC1B(O)O | 350.7 |
| C-N | isopropyl radical, C[CH]C + OB(O)C1CC2SCCCC2C[N]1 | 327.0 |
| C-B | CC(C)N1[CH]CC2SCCCC2C1 + O[B]O | 390.0 |
| B-O | CC(C)N1CC2CCCSC2CC1[B]O + hydroxyl radical, [OH] | 637.3 |
| C-H | [CH2]C(C)N1CC2CCCSC2CC1B(O)O + hydrogen atom, [H] | 431.7 |
| C-H | C[C](C)N1CC2CCCSC2CC1B(O)O + hydrogen atom, [H] | 400.1 |
| C-H | CC(C)N1[CH]C2CCCSC2CC1B(O)O + hydrogen atom, [H] | 387.4 |
| C-H | CC(C)N1C[C]2CCCSC2CC1B(O)O + hydrogen atom, [H] | 412.5 |
| C-H | CC(C)N1CC2[CH]CCSC2CC1B(O)O + hydrogen atom, [H] | 420.2 |
| C-H | CC(C)N1CC2C[CH]CSC2CC1B(O)O + hydrogen atom, [H] | 417.5 |
| C-H | CC(C)N1CC2CC[CH]SC2CC1B(O)O + hydrogen atom, [H] | 398.0 |
| C-H | CC(C)N1CC2CCCS[C]2CC1B(O)O + hydrogen atom, [H] | 394.5 |
| C-H | CC(C)N1CC2CCCSC2[CH]C1B(O)O + hydrogen atom, [H] | 417.6 |
| C-H | CC(C)N1CC2CCCSC2C[C]1B(O)O + hydrogen atom, [H] | 375.4 |
| O-H | CC(C)N1CC2CCCSC2CC1B([O])O + hydrogen atom, [H] | 448.9 |

## CC(C)N1CCNC1

| bond | radicals formed | enthalpy of homolysis (kJ/mol) |
| --- | --- | --- |
| C-C | methyl radical, [CH3] + C[CH]N1CCNC1 | 343.9 |
| C-N | isopropyl radical, C[CH]C + C1CNC[N]1 | 318.1 |
| C-H | [CH2]C(C)N1CCNC1 + hydrogen atom, [H] | 426.4 |
| C-H | C[C](C)N1CCNC1 + hydrogen atom, [H] | 382.6 |
| C-H | CC(C)N1[CH]CNC1 + hydrogen atom, [H] | 382.8 |
| C-H | CC(C)N1C[CH]NC1 + hydrogen atom, [H] | 390.2 |
| N-H | CC(C)N1CC[N]C1 + hydrogen atom, [H] | 383.1 |
| C-H | CC(C)N1[CH]NCC1 + hydrogen atom, [H] | 377.7 |